# Acidities (calculated, isolated molecules, 298.15 K, from a machine-learned potential, ±0.02 eV)

## O=C(c1ccc(Cl)cc1)C1CO1

ion formed	atom	deprotonation enthalpy (eV)
O=C(c1ccc(Cl)cc1)[C-]1CO1	C	15.835

## CC(=O)c1ccc(C#N)cc1

ion formed	atom	deprotonation enthalpy (eV)
[CH2-]C(=O)c1ccc(C#N)cc1	C	15.249

## NNc1coc(Br)n1

ion formed	atom	deprotonation enthalpy (eV)
N[N-]c1coc(Br)n1	N	15.557
[NH-]Nc1coc(Br)n1	N	16.346

## OC1(F)CCC1

ion formed	atom	deprotonation enthalpy (eV)
[O-]C1(F)CCC1	O	15.389

## CC(=O)c1ccc2ccc([N+](=O)[O-])cc2n1

ion formed	atom	deprotonation enthalpy (eV)
[CH2-]C(=O)c1ccc2ccc([N+](=O)[O-])cc2n1	C	15.285

## CC(C)c1nc(Cl)c[nH]1

ion formed	atom	deprotonation enthalpy (eV)
CC(C)c1nc(Cl)c[n-]1	N	14.753